## Reaction enthalpies from bond strengths, computed (isolated molecules, 298.15 K, bond dissociation enthalpies in kcal/mol, from a machine-learned potential, ±0.5 kcal/mol)

CC(CC(=O)O)N=O + S → CC(S)N=O + CC(=O)O
Broken: C-C in CC(CC(=O)O)N=O 55.3, S-H in S 90.9
Formed: C-S in CC(S)N=O 43.9, C-H in CC(=O)O 98.6
ΔH = 146.2 - 142.5 = 3.7 kcal/mol